## Proton affinities, computed (isolated molecules, 298.15 K, machine-learned potential, ±0.5 kcal/mol)

### Cc1nc2ccc(Cc3ccccc3)cc2[nH]1

ion formed: atom; proton affinity (kcal/mol)
- Cc1[nH]c2cc(Cc3ccccc3)ccc2[nH+]1: N; 235.1

### Cc1nc2ccc(F)cc2[nH]1

- Cc1[nH]c2cc(F)ccc2[nH+]1: N; 228.3

### Cc1nc2ccc(N(C)C)cc2[nH]1

- Cc1[nH]c2cc(N(C)C)ccc2[nH+]1: N; 238.8
- Cc1nc2ccc([NH+](C)C)cc2[nH]1: N; 229.7

### Cc1nc2ccc(N)cc2[nH]1

- Cc1[nH]c2cc(N)ccc2[nH+]1: N; 236.3
- Cc1nc2ccc([NH3+])cc2[nH]1: N; 215.4